A distorted molecule, calculated positions (Å) and forces (eV/Å, ±0.009). Atoms in the order of the SMILES, hydrogens last

Nc1ccc(/C=C/CBr)cc1

Energy above the relaxed shape: 5.959 eV

atom	x (Å)	y (Å)	z (Å)	Fx (eV/Å)	Fy (eV/Å)	Fz (eV/Å)
N1	-0.041	1.361	3.892	11.721	-3.568	-5.636
C2	0.065	0.851	2.477	-15.551	8.336	7.210
C3	0.897	0.269	1.841	10.355	-4.519	1.405
C4	0.879	-0.148	0.591	2.033	-1.535	-6.488
C5	-0.117	0.186	-0.256	-5.120	-0.010	1.639
C6	-0.387	-0.413	-1.616	3.699	2.107	4.531
C7	0.680	-0.902	-2.241	-3.748	-0.703	-4.594
C8	0.322	-1.174	-3.717	1.964	-0.208	-1.650
Br9	0.317	-3.292	-4.047	0.046	1.637	0.175
C10	-1.436	0.872	0.517	8.378	-3.075	-0.993
C11	-1.326	1.176	1.783	2.913	0.057	1.743
H12	-0.722	1.401	4.441	-8.612	0.463	4.042
H13	0.571	0.695	4.468	-0.417	1.531	-1.095
H14	1.761	0.017	2.491	0.024	-0.068	-0.753
H15	1.814	-0.638	0.099	-1.702	0.633	1.329
H16	-1.310	-0.070	-1.913	-1.787	-0.137	-1.756
H17	1.646	-1.161	-1.924	0.865	-0.025	0.654
H18	-0.709	-0.846	-4.155	2.053	-0.564	1.280
H19	1.230	-0.786	-4.413	-2.319	-1.108	1.366
H20	-2.232	0.970	-0.012	-5.023	0.820	-3.386
H21	-2.174	1.703	2.190	0.230	-0.066	0.977